**Conformers (computed, gas phase, atoms numbered as in the SMILES, hydrogens last, ±0.4 kJ/mol)**

**O=C(Nc1csc(COC2CCCC2)c1)Nc1nccs1**

conformer	shape	relative energy (kJ/mol)
1	O1-C2-N3-C4 -1°; C2-N3-C4-C5 2°; S6-C7-C8-O9 -55°; C7-C8-O9-C10 -61°; C8-O9-C10-C11 -66°; hydrogen bond N3-H···N18 1.91 Å	0.00
2	O1-C2-N3-C4 -2°; C2-N3-C4-C5 0°; S6-C7-C8-O9 -152°; C7-C8-O9-C10 96°; C8-O9-C10-C11 -67°; hydrogen bond N3-H···N18 1.91 Å	1.30
3	O1-C2-N3-C4 0°; C2-N3-C4-C5 0°; S6-C7-C8-O9 168°; C7-C8-O9-C10 174°; C8-O9-C10-C11 -80°; hydrogen bond N3-H···N18 1.91 Å	3.14
4	O1-C2-N3-C4 0°; C2-N3-C4-C5 175°; S6-C7-C8-O9 40°; C7-C8-O9-C10 -172°; C8-O9-C10-C11 -168°; hydrogen bond N3-H···N18 1.90 Å	5.46

**O=C(Nc1csc2ncccc12)[C@@H]1C[C@@H]2CCS[C@@H]2N1**

conformer	shape	relative energy (kJ/mol)
1	O1-C2-N3-C4 3°; C2-N3-C4-C5 -11°; O1-C2-C13-C14 -57°; hydrogen bond N3-H···N20 2.10 Å	0.00
2	O1-C2-N3-C4 5°; C2-N3-C4-C5 -12°; O1-C2-C13-C14 -58°; hydrogen bond N3-H···N20 2.10 Å	0.08
3	O1-C2-N3-C4 2°; C2-N3-C4-C5 -7°; O1-C2-C13-C14 -81°; hydrogen bond N3-H···N20 2.13 Å	4.20
4	O1-C2-N3-C4 0°; C2-N3-C4-C5 -1°; O1-C2-C13-C14 -28°	20.40